# Geometry and vibrations of O/N=C/[C@@]12CCC[C@H](NO)[C@H]1CNCC2, C10H19N3O2 (calculated, isolated molecules, Å, at the energy minimum)

34
O/N=C/[C@@]12CCC[C@H](NO)[C@H]1CNCC2 C10H19N3O2
H -0.2878 1.0506 -3.0538
C 0.9711 -2.2576 -0.2281
N 0.4555 0.3713 -2.9300
H 2.1735 0.8806 -3.5444
C 0.0932 0.7628 2.0606
H -0.1357 2.4643 -1.3964
C 0.9464 -1.3593 1.0047
N -1.7921 -1.7989 1.3071
H -0.5511 2.7204 2.7051
C -1.4620 -0.6784 0.8021
C -0.0345 -0.1923 0.8605
C 0.3202 0.6004 -0.4177
H 0.6986 -1.9409 1.8930
H 1.7402 -3.0218 -0.1086
H -1.5484 1.6732 -0.7178
O -3.1781 -2.0037 1.1833
H 1.1519 -2.1058 -2.3818
H 1.9402 -0.9289 1.1607
H 1.1503 1.0234 2.1737
H -1.7844 1.8133 1.8574
H -2.2368 -0.0526 0.3648
H 2.2377 -1.0464 -1.4874
C 0.2447 -0.3080 -1.6493
C 1.2267 -1.4622 -1.5045
O 1.6323 1.1974 -2.8193
C -0.7161 2.0428 1.8680
C -0.4908 1.8921 -0.5397
H -3.2964 -2.8638 1.5916
H -0.2184 0.2441 2.9705
H -0.7704 -0.7157 -1.7358
H 1.3679 0.9010 -0.3058
N -0.4033 2.7555 0.6334
H 0.0175 -2.7809 -0.3100
H 0.5386 3.1240 0.6940

Vibrational wavenumbers, cm⁻¹: 47, 90, 101, 119, 142, 172, 192, 238, 268, 283, 302, 330, 336, 354, 377, 393, 396, 438, 456, 493, 524, 542, 577, 601, 671, 784, 802, 831, 851, 868, 881, 891, 924, 950, 963, 976, 998, 1002, 1018, 1036, 1057, 1071, 1090, 1111, 1143, 1150, 1161, 1175, 1188, 1224, 1228, 1246, 1266, 1292, 1309, 1323, 1337, 1346, 1352, 1355, 1366, 1376, 1380, 1386, 1393, 1403, 1411, 1443, 1476, 1486, 1493, 1496, 1499, 1504, 1509, 1511, 1691, 3001, 3012, 3014, 3022, 3027, 3032, 3035, 3047, 3070, 3083, 3088, 3091, 3092, 3096, 3117, 3482, 3505, 3844, 3845
Zero-point energy: 8.181 eV
Entropy at 298.15 K (vibrations below 60 cm^-1 counted as 60): 489.2 J/(mol K)
Rotational constants (GHz): 0.730, 0.530, 0.399